Tautomeric equilibria, computed (gas phase, 298.15 K, machine-learned potential, ±3 kJ/mol)

| tautomer A | tautomer B | ΔH (A to B) (kJ/mol) | ΔG (A to B) (kJ/mol) | B at equilibrium (%) |
| --- | --- | --- | --- | --- |
| CN(CCN)C(O)=CCc1ccccc1 | CN(CCN)C(=O)CCc1ccccc1 | -104 | -103 | >99 |